## Computed binding of pairs of molecules (isolated molecules, best geometry found, against the relaxed molecules far apart, ±0.1 kcal/mol)

pair	binding energy (kcal/mol)
C=O with Clc1ccccc1	3.0
C[SiH2]C1CC1 with CCO	3.3
Fc1ccno1 with c1ccoc1	3.3
ClC1=CC1 with CC#N	3.4
Cc1ccccc1 with ClCl	3.5
C=C(C)CC=S with N	3.7
CC(C)C#N with CF	3.9
Cl with CP	4.2
C/C=C/Br with Cc1ccccc1	4.8
CC1=C[C@@H]1C=O with CC=O	5.4
O=C/C=C/CBr with Cc1ccccc1	6.4
C[S@@](=O)[C@@H](O)Cl with CN	10.6

16
C=O and Clc1ccccc1, binding energy 3.0 kcal/mol
C -1.48 2.91 -1.17
O -0.37 3.13 -1.60
H -2.28 3.66 -1.27
H -1.73 1.96 -0.68
Cl -1.48 -0.77 -1.93
C -0.36 -0.88 -0.61
C 0.58 0.12 -0.43
C 1.47 0.02 0.64
C 1.42 -1.07 1.49
C 0.47 -2.07 1.29
C -0.43 -1.98 0.24
H 0.60 0.97 -1.10
H 2.20 0.80 0.79
H 2.12 -1.15 2.32
H 0.43 -2.92 1.96
H -1.17 -2.75 0.07

24
C[SiH2]C1CC1 and CCO, binding energy 3.3 kcal/mol
C -1.74 -1.21 1.28
Si -2.27 -0.06 -0.09
C -0.82 0.62 -1.01
C -0.18 -0.22 -2.10
C -0.95 1.00 -2.47
H -1.15 -2.03 0.89
H -1.14 -0.68 2.03
H -2.61 -1.63 1.79
H -3.10 -0.80 -1.07
H -3.09 1.03 0.48
H -0.11 1.23 -0.46
H -0.62 -1.18 -2.32
H 0.90 -0.18 -2.17
H -0.40 1.86 -2.81
H -1.92 0.86 -2.94
C 1.83 0.31 2.07
C 2.14 -0.30 0.72
O 2.48 0.68 -0.25
H 1.53 -0.46 2.78
H 1.01 1.03 1.98
H 2.70 0.83 2.48
H 1.27 -0.81 0.32
H 2.94 -1.04 0.82
H 3.27 1.13 0.05

17
Fc1ccno1 and c1ccoc1, binding energy 3.3 kcal/mol
F 0.49 2.82 0.51
C 0.82 1.74 1.15
C 0.20 1.03 2.11
C 1.12 -0.02 2.34
N 2.19 0.07 1.59
O 2.00 1.22 0.81
H -0.76 1.22 2.56
H 1.05 -0.84 3.03
C -1.73 -1.07 -1.88
C -0.55 -1.80 -1.52
C 0.38 -0.87 -1.19
O -0.13 0.38 -1.32
C -1.42 0.24 -1.74
H -2.68 -1.46 -2.20
H -0.42 -2.87 -1.50
H 1.40 -0.93 -0.85
H -1.96 1.15 -1.90